Hydrolysis of the C(=O)-O bond with O by substituent, computed (gas phase, 298.15 K, ±0.6 kcal/mol):

| substituent | molecule | product | reaction enthalpy (kcal/mol) |
| --- | --- | --- | --- |
| methylsulfonyl | CS(=O)(=O)COC(=O)C(O)C=O | CS(=O)(=O)CO + O=CC(O)C(=O)O | -1.5 |
| acetyl | CC(=O)COC(=O)C(O)C=O | CC(=O)CO + O=CC(O)C(=O)O | -0.3 |
| amino | NCOC(=O)C(O)C=O | NCO + O=CC(O)C(=O)O | 2.7 |
| phenyl | O=CC(O)C(=O)OCc1ccccc1 | O=CC(O)C(=O)O + OCc1ccccc1 | 3.0 |
| isopropyl | CC(C)COC(=O)C(O)C=O | CC(C)CO + O=CC(O)C(=O)O | 3.8 |